**Computed isomers (isolated molecules, 298.15 K)**

**C12H10O3 (±0.7 kcal/mol)**

isomer,enthalpy above the lowest of these (kcal/mol)
CC(=O)Oc1cccc2ccc(O)cc12,0.0
O=C(O)c1ccc(Cc2ccccc2)o1,10.9

**C12H26N6O2S (±0.3 kcal/mol)**

isomer,enthalpy above the lowest of these (kcal/mol)
CS[C@@H]1C[C@]2(NO)C[C@@H](CN)CN[C@]2(NN)[C@@H]1NC(C)=O,0.0
CS[C@@H]1C[C@@]2(NO)C[C@H](CN)CN[C@@]2(NN)[C@H]1NC(C)=O,0.4
CS[C@@H]1C[C@@]2(NO)C[C@H](CN)CN[C@@]2(NN)[C@@H]1NC(C)=O,0.7
CS[C@@H]1C[C@@]2(NO)C[C@@H](CN)CN[C@]2(NN)[C@@H]1NC(C)=O,6.4

**C5H10OS (±0.17 kcal/mol)**

isomer,enthalpy above the lowest of these (kcal/mol)
CS/C=C\[C@@H](C)O,0.0
CS/C=C/[C@@H](C)O,0.1

**C3H7BO4S (±0.4 kcal/mol)**

isomer,enthalpy above the lowest of these (kcal/mol)
O=C(CB(O)O)[C@@H](O)S,0.0
O=C(CS)[C@@H](O)B(O)O,3.2
C[S@@](=O)CC(=O)B(O)O,22.5

**C5H9N (±0.3 kcal/mol)**

isomer,enthalpy above the lowest of these (kcal/mol)
C=C(C)/C=N/C,0.0
CC(=N)C1CC1,2.5
C=CC[C@@H]1CN1,19.5

**C6H12N2S (±0.19 kcal/mol)**

isomer,enthalpy above the lowest of these (kcal/mol)
C1C[C@@H]2NCS[C@H]2CN1,0.0
C1C[C@@H]2NCS[C@@H]2CN1,0.8

**C12H13NO2S2 (±0.3 kcal/mol)**

isomer,enthalpy above the lowest of these (kcal/mol)
C=C[C@@H](SC)S/C=C/c1ccc([N+](=O)[O-])cc1,0.0
C=C[C@@H](SC)S/C=C\c1ccc([N+](=O)[O-])cc1,0.4

**C8H11N3O3S (±0.7 kcal/mol)**

isomer,enthalpy above the lowest of these (kcal/mol)
CSCC(=O)Nc1ocnc1NC(C)=O,0.0
O=S(=O)(c1ccncn1)[C@@H]1CCOCN1,37.7
O=C(Oc1nnsn1)[C@@H]1CCCCOC1,39.4
CC(C)(C)SC(=O)c1nonc1C(N)=O,47.3
O=[N+]([O-])c1nc(CN[C@@H]2CCCO2)cs1,90.2